**Calculated bonds broken and formed (isolated molecules, 298.15 K, bond dissociation enthalpies in kcal/mol, ±0.5 kcal/mol)**

N=CCc1ccccc1 + ammonia (N) → N=CN + toluene (Cc1ccccc1)
Broken: C-C in N=CCc1ccccc1 77.0, N-H in ammonia (N) 107.2
Formed: C-N in N=CN 98.2, C-H in toluene (Cc1ccccc1) 89.5
ΔH = 184.2 - 187.7 = -3.5 kcal/mol